## Electron affinities of radicals, calculated (isolated molecules, 298.15 K, ±3 kJ/mol)

radical,anion,electron affinity (kJ/mol)
COC(=O)[CH]C(=O)Nc1cccc(N)c1,COC(=O)[CH-]C(=O)Nc1cccc(N)c1,284
COC(=O)CC(=O)[N]c1cccc(N)c1,COC(=O)CC(=O)[N-]c1cccc(N)c1,279
COC(=O)CC(=O)Nc1cccc([NH])c1,COC(=O)CC(=O)Nc1cccc([NH-])c1,187